## Proton affinities, calculated (isolated molecules, 298.15 K, ±0.02 eV)

### C#CCC(C)(O)C#N

ion formed	atom	proton affinity (eV)
C#CCC(C)(O)C#[NH+]	N	8.225
C#CCC(C)([OH2+])C#N	O	7.720

### C#CCC(O)C#N

ion formed	atom	proton affinity (eV)
C#CCC(O)C#[NH+]	N	8.087
C#CCC([OH2+])C#N	O	7.519

### C=C(C)CC(O)C#N

ion formed	atom	proton affinity (eV)
C=C(C)CC(O)C#[NH+]	N	8.171
C=C(C)CC([OH2+])C#N	O	7.792

### C=CC(O)(C#N)CBr

ion formed	atom	proton affinity (eV)
C=CC(O)(C#[NH+])CBr	N	8.113
C=CC([OH2+])(C#N)CBr	O	7.679